Conformers of CN(C)[C@H]1CCC(=O)[C@@H](C(N)=O)C1 (calculated, isolated molecules, atoms numbered as in the SMILES, hydrogens last, ±0.1 kcal/mol):

| conformer | shape | energy above the lowest (kcal/mol) |
| --- | --- | --- |
| 1 | C1-N2-C4-C5 162°; C7-C9-C10-N11 14°; C9-C10-N11-H26 -177°; hydrogen bond N11-H···O8 1.92 Å | 0.00 |
| 2 | C1-N2-C4-C5 -54°; C7-C9-C10-N11 17°; C9-C10-N11-H26 -177°; hydrogen bond N11-H···O8 1.93 Å | 0.53 |